Calculated positions (Å) and forces (eV/Å, ±0.009), one bond to hydrogen stretched or pressed. Atoms in the order of the SMILES, hydrogens last

| molecule | bond | relaxed length (Å) | length (Å) | force on H, away from its neighbour (eV/Å) | energy above the relaxed shape (eV) |
| --- | --- | --- | --- | --- | --- |
| CN(C)[C@H]1CCCC1=O | C6–H20 | 1.091 | 1.310 | -3.842 | 0.516 |

CN(C)[C@H]1CCCC1=O

atom x y z Fx Fy Fz
C1 -1.189 -1.196 1.241 -0.029 -0.003 0.018
N2 -0.615 -1.329 -0.088 0.015 -0.003 -0.005
C3 0.186 -2.543 -0.178 -0.016 0.014 -0.006
C4 0.103 -0.151 -0.531 0.002 -0.004 -0.004
C5 -0.767 1.039 -0.941 0.171 -0.026 -0.173
C6 0.208 2.221 -0.928 1.886 -0.173 -2.586
C7 1.050 1.980 0.328 0.110 -0.004 -0.185
C8 1.108 0.468 0.455 0.053 -0.053 0.026
O9 1.807 -0.151 1.223 -0.045 0.043 -0.036
H10 -0.430 -1.146 2.032 0.003 -0.003 0.008
H11 -1.811 -0.304 1.297 0.005 -0.007 -0.005
H12 -1.828 -2.058 1.433 0.007 0.013 -0.005
H13 -0.454 -3.400 0.026 -0.001 -0.003 0.004
H14 1.025 -2.554 0.525 0.011 -0.002 0.008
H15 0.576 -2.644 -1.190 -0.001 -0.003 -0.011
H16 0.698 -0.440 -1.405 -0.005 0.011 -0.007
H17 -1.551 1.198 -0.198 0.014 0.047 0.018
H18 -1.246 0.878 -1.903 -0.013 0.008 0.015
H19 -0.296 3.185 -0.923 0.134 -0.004 -0.187
H20 0.971 2.176 -1.992 -2.240 0.138 3.119
H21 2.046 2.415 0.320 -0.025 -0.007 0.013
H22 0.532 2.351 1.217 -0.034 0.023 -0.022